## Deprotonation enthalpies of ON=Cn1cc(Cl)cn1, computed (isolated molecules, 298.15 K, machine-learned potential, ±2 kJ/mol)

ion formed	atom	deprotonation enthalpy (kJ/mol)
[O-]N=Cn1cc(Cl)cn1	O	1441